Bond strengths, calculated (isolated molecules, 298.15 K, ±2 kJ/mol):

N#CCCc1ccccc1:

bond: radicals formed | bond dissociation enthalpy (kJ/mol)
- C-C: [C]#N + [CH2]Cc1ccccc1 | 507.8
- C-H: N#CCCc1cc[c]cc1 + hydrogen atom, [H] | 473.0
- C-H: N#CCCc1c[c]ccc1 + hydrogen atom, [H] | 471.8
- C-H: N#CCCc1[c]cccc1 + hydrogen atom, [H] | 470.7
- C-C: [CH2]CC#N + phenyl radical, [c]1ccccc1 | 434.3
- C-H: N#C[CH]Cc1ccccc1 + hydrogen atom, [H] | 390.8
- C-H: N#CC[CH]c1ccccc1 + hydrogen atom, [H] | 373.9
- C-C: [CH2]C#N + benzyl radical, [CH2]c1ccccc1 | 297.7

CN(C)C1CCCC(N(C)C)O1:

- C-H: CN(C)C1C[CH]CC(N(C)C)O1 + hydrogen atom, [H] | 416.5
- C-H: CN(C)C1[CH]CCC(N(C)C)O1 + hydrogen atom, [H] | 415.5
- C-H: [CH2]N(C)C1CCCC(N(C)C)O1 + hydrogen atom, [H] | 389.3
- C-H: CN(C)[C]1CCCC(N(C)C)O1 + hydrogen atom, [H] | 388.3
- C-N: C[N]C + CN(C)C1CCC[CH]O1 | 332.1
- C-N: methyl radical, [CH3] + C[N]C1CCCC(N(C)C)O1 | 328.3

CSCNS(=O)(=O)CC1CC1:

- C-H: CSCNS(=O)(=O)CC1[CH]C1 + hydrogen atom, [H] | 457.5
- C-H: CSCNS(=O)(=O)C[C]1CC1 + hydrogen atom, [H] | 451.0
- C-C: [CH2]S(=O)(=O)NCSC + [CH]1CC1 | 423.7
- N-H: CSC[N]S(=O)(=O)CC1CC1 + hydrogen atom, [H] | 422.1
- C-H: CSCNS(=O)(=O)[CH]C1CC1 + hydrogen atom, [H] | 410.0
- C-H: [CH2]SCNS(=O)(=O)CC1CC1 + hydrogen atom, [H] | 400.8
- C-H: CS[CH]NS(=O)(=O)CC1CC1 + hydrogen atom, [H] | 382.7
- C-N: [CH2]SC + [NH]S(=O)(=O)CC1CC1 | 340.2
- C-S: methyl radical, [CH3] + O=S(=O)(CC1CC1)NC[S] | 317.6
- N-S: CSC[NH] + O=[S](=O)CC1CC1 | 310.1
- C-S: CSCN[S](=O)=O + [CH2]C1CC1 | 303.6
- C-S: C[S] + [CH2]NS(=O)(=O)CC1CC1 | 290.5